# Calculated conformers of CS(=O)(=O)c1cc2ncccc2cc1S (gas phase, atoms numbered as in the SMILES, hydrogens last, ±0.1 kcal/mol)

conformer	shape	relative energy (kcal/mol)
1	C1-S2-C5-C6 110°; C13-C14-S15-H24 150°	0.00
2	C1-S2-C5-C6 106°; C13-C14-S15-H24 -20°	1.68
3	C1-S2-C5-C6 -10°; C13-C14-S15-H24 154°	4.02